# Computed deprotonation enthalpies (gas phase, 298.15 K, ±0.6 kcal/mol)

## OCc1cnnc2c(F)ccc(O)c12

| ion formed | atom | deprotonation enthalpy (kcal/mol) |
| --- | --- | --- |
| [O-]c1ccc(F)c2nncc(CO)c12 | O | 322.0 |

## CC(C)(C#N)C[N+](=O)[O-]

| ion formed | atom | deprotonation enthalpy (kcal/mol) |
| --- | --- | --- |
| CC(C)(C#N)[CH-][N+](=O)[O-] | C | 343.5 |

## Nc1ccc(Cc2ccccc2)cc1

| ion formed | atom | deprotonation enthalpy (kcal/mol) |
| --- | --- | --- |
| [NH-]c1ccc(Cc2ccccc2)cc1 | N | 364.7 |